## Calculated conformers (gas phase, atoms numbered as in the SMILES, hydrogens last, from a machine-learned potential, ±0.004 eV)

### O=C(/C=C\c1ccccc1)OCCCl

conformer	shape	energy above the lowest (eV)
1	O1-C2-C3-C4 3°; C3-C4-C5-C6 160°; O1-C2-O11-C12 1°; C2-O11-C12-C13 -81°; O11-C12-C13-Cl14 -174°	0.000
2	O1-C2-C3-C4 9°; C3-C4-C5-C6 -154°; O1-C2-O11-C12 -1°; C2-O11-C12-C13 -77°; O11-C12-C13-Cl14 -61°	0.014
3	O1-C2-C3-C4 140°; C3-C4-C5-C6 -43°; O1-C2-O11-C12 -2°; C2-O11-C12-C13 -81°; O11-C12-C13-Cl14 -175°	0.016
4	O1-C2-C3-C4 -140°; C3-C4-C5-C6 -143°; O1-C2-O11-C12 3°; C2-O11-C12-C13 -175°; O11-C12-C13-Cl14 -68°	0.031
5	O1-C2-C3-C4 -166°; C3-C4-C5-C6 -91°; O1-C2-O11-C12 2°; C2-O11-C12-C13 -177°; O11-C12-C13-Cl14 69°	0.050

### O=C(/C=C\c1ccccc1)OCO

conformer	shape	energy above the lowest (eV)
1	O1-C2-C3-C4 3°; C3-C4-C5-C6 -150°; O1-C2-O11-C12 2°; C2-O11-C12-O13 -68°; O11-C12-O13-H23 73°; hydrogen bond O13-H···O1 2.20 Å	0.000
2	O1-C2-C3-C4 -8°; C3-C4-C5-C6 147°; O1-C2-O11-C12 -2°; C2-O11-C12-O13 67°; O11-C12-O13-H23 -74°; hydrogen bond O13-H···O1 2.19 Å	0.002
3	O1-C2-C3-C4 -152°; C3-C4-C5-C6 -140°; O1-C2-O11-C12 5°; C2-O11-C12-O13 -69°; O11-C12-O13-H23 72°; hydrogen bond O13-H···O1 2.19 Å	0.030
4	O1-C2-C3-C4 -4°; C3-C4-C5-C6 180°; O1-C2-O11-C12 0°; C2-O11-C12-O13 176°; O11-C12-O13-H23 68°	0.150
5	O1-C2-C3-C4 -133°; C3-C4-C5-C6 45°; O1-C2-O11-C12 16°; C2-O11-C12-O13 155°; O11-C12-O13-H23 -63°	0.150

### O=C(/C=C/c1ccccc1)OCc1ccncc1

conformer	shape	energy above the lowest (eV)
1	O1-C2-C3-C4 4°; C3-C4-C5-C6 9°; O1-C2-O11-C12 -2°; C2-O11-C12-C13 -80°; O11-C12-C13-C14 -74°	0.000
2	O1-C2-C3-C4 1°; C3-C4-C5-C6 -174°; O1-C2-O11-C12 -3°; C2-O11-C12-C13 -78°; O11-C12-C13-C14 -46°	0.006
3	O1-C2-C3-C4 0°; C3-C4-C5-C6 176°; O1-C2-O11-C12 0°; C2-O11-C12-C13 175°; O11-C12-C13-C14 157°	0.010
4	O1-C2-C3-C4 0°; C3-C4-C5-C6 -2°; O1-C2-O11-C12 0°; C2-O11-C12-C13 179°; O11-C12-C13-C14 -84°	0.024
5	O1-C2-C3-C4 -179°; C3-C4-C5-C6 174°; O1-C2-O11-C12 4°; C2-O11-C12-C13 82°; O11-C12-C13-C14 78°	0.025